Calculated enthalpies of isomers (isolated molecules, 298.15 K)

**C9H12N2O (±0.2 kcal/mol)**

isomer: relative enthalpy (kcal/mol)
- C[C@@H]1Cc2cccnc2N[C@@H]1O: 0.4
- C[C@@H]1Cc2cccnc2N[C@H]1O: 0.0

**C8H14F2O (±0.5 kcal/mol)**

- CC(C)(C)CO/C=C/C(F)F: 22.2
- CC(C)(C)/C=C/[C@@H](O)C(F)F: 16.8
- COC[C@@H]1CC[C@H](C(F)F)C1: 15.9
- CCO[C@@H]1CCC[C@@H]1C(F)F: 12.0
- CC(C)(C)C/C(O)=C/C(F)F: 12.0
- FC(F)COC1CCCCC1: 11.0
- C[C@@]1(F)CCCC[C@H](F)OC1: 9.6
- CO[C@H]1CC[C@@H](C(F)F)CC1: 9.4
- CC(C)C[C@@H](CC=O)C(F)F: 8.4
- CC(C)(C)[C@@H](C=O)CC(F)F: 7.9
- CC(C)(C)CC(=O)CC(F)F: 2.2
- COC(F)(F)C1(C)CCCC1: 0.0

**C6H6F3NO4 (±0.6 kcal/mol)**

- COC(=O)[C@@H]1NC(=O)[C@H]1OC(F)(F)F: 20.0
- O=C(O)C[C@@H]1NC(=O)[C@@H]1OC(F)(F)F: 4.8
- O=C(O)NC(=O)C1(OC(F)(F)F)CC1: 0.0

**C7H9NO3S (±0.2 kcal/mol)**

- C#CC/C=N\C(=O)CS(C)(=O)=O: 0.7
- C#CC/C=N/C(=O)CS(C)(=O)=O: 0.0

**C9H12N2OS (±0.6 kcal/mol)**

- Cc1ccccc1/C=N/O[C@@H](N)S: 52.1
- NCc1cccc2c1N(CO)CS2: 21.9
- c1cc(OC[C@@H]2CCSC2)ncn1: 18.9
- CC(=O)Nc1cc(S)cc(CN)c1: 3.9
- CSc1ccc(N)c(NC(C)=O)c1: 0.0

**C10H14NO2P (±0.2 kcal/mol)**

- CP(C)C/C(=N/O)Oc1ccccc1: 1.5
- CP(C)C/C(=N\O)Oc1ccccc1: 0.0

**C9H8ClNO3 (±0.2 kcal/mol)**

- O=C(CCl)O/N=C/Oc1ccccc1: 0.1
- O=C(CCl)O/N=C\Oc1ccccc1: 0.0

**C7H9N3O4 (±0.6 kcal/mol)**

- CN(C#N)C(=O)[C@@H]1COC[C@H]1[N+](=O)[O-]: 21.1
- COC(=O)Cc1nonc1/C(C)=N/O: 18.6
- CCOc1c(C=O)[nH]c(N)c1[N+](=O)[O-]: 14.1
- O=C(Oc1nnno1)[C@@H]1CCCCO1: 0.0